Calculated positions (Å), relaxed molecules. Atoms in no particular order

{"atoms": ["C", "N", "H", "C", "Si", "H", "H", "O", "H", "H", "H", "H", "H", "H", "C", "C", "H", "C", "H", "H", "H", "H", "C", "H"],
 "positions": [[-0.369, -0.068, 0.348], [-0.616, -1.133, -0.293], [0.771, 1.534, 2.265], [-0.244, 1.17, 2.409], [0.565, -3.316, 0.836], [1.506, -2.498, 1.628], [0.219, -4.533, 1.602], [-0.469, -0.046, 1.711], [-0.681, 1.983, -0.123], [-0.235, 3.119, -2.332], [1.473, 2.719, -2.181], [-1.636, -2.934, -0.172], [-1.517, -2.105, 1.385], [-0.955, 1.94, 2.112], [-0.985, -2.324, 0.456], [0.037, 1.193, -0.36], [-0.392, 0.935, 3.459], [0.511, 2.35, -2.537], [0.58, 2.235, -3.618], [0.88, 0.268, -2.096], [-0.807, 0.661, -2.253], [1.228, -3.719, -0.42], [0.141, 1.035, -1.868], [0.997, 1.532, 0.04]]}

Bonds of each atom but hydrogen, with their lengths:
C1: N2 1.267, O8 1.367, C16 1.502
N2: C1 1.267, C15 1.455
C4: H3 1.088, O8 1.420, H14 1.089, H17 1.086
Si5: H6 1.477, H7 1.479, C15 1.879, H22 1.476
O8: C1 1.367, C4 1.420
C15: N2 1.455, Si5 1.879, H12 1.091, H13 1.093
C16: C1 1.502, H9 1.094, C23 1.520, H24 1.094
C18: H10 1.091, H11 1.090, H19 1.089, C23 1.521
C23: C16 1.520, C18 1.521, H20 1.089, H21 1.089

Double bond: C1=N2

SMILES: CCC/C(=N/C[SiH3])OC

Atoms in the order of the SMILES: C18, C23, C16, C1, N2, C15, Si5, O8, C4


{"atoms": ["C", "C", "H", "H", "H", "C", "F", "H", "N", "H", "H", "B", "H", "F", "H", "H", "C", "H"],
 "positions": [[1.202, 2.096, -0.403], [-0.135, 1.326, 1.45], [0.57, -0.209, -1.689], [0.691, 1.493, 2.143], [-1.878, -1.011, -0.172], [-0.615, -2.58, -0.77], [-1.457, -3.55, -0.311], [1.565, 1.826, -1.389], [0.37, 1.029, 0.123], [2.055, 2.272, 0.255], [-0.683, -1.49, 1.021], [0.097, -0.127, -0.595], [0.633, 3.026, -0.474], [0.652, -3.038, -0.548], [-0.753, -2.512, -1.849], [-0.744, 2.232, 1.43], [-0.828, -1.289, -0.042], [-0.745, 0.509, 1.821]]}

Bonds of each atom but hydrogen, with their lengths:
C1: H8 1.085, N9 1.452, H10 1.092, H13 1.093
C2: H4 1.091, N9 1.451, H16 1.092, H18 1.085
C6: F7 1.364, F14 1.365, H15 1.090, C17 1.497
F7: C6 1.364
N9: C1 1.452, C2 1.451, B12 1.388
B12: H3 1.195, N9 1.388, C17 1.585
F14: C6 1.365
C17: H5 1.094, C6 1.497, H11 1.092, B12 1.585

SMILES: CN(C)BCC(F)F

Atoms in the order of the SMILES: C1, N9, C2, B12, C17, C6, F7, F14


{"atoms": ["H", "C", "H", "H", "C", "C", "C", "H", "C", "C", "C", "H", "H", "H", "H", "H", "C", "C", "H", "Si", "H", "H", "C", "O", "C", "C", "H", "H", "H", "H"],
 "positions": [[0.611, 3.329, 2.402], [1.559, 0.572, -0.298], [-1.382, -0.515, -2.431], [-3.101, -2.166, -1.781], [-0.761, 0.485, 1.724], [-1.147, -1.28, -1.703], [-1.82, -3.194, -0.402], [-1.466, 1.091, 2.297], [-0.718, 2.529, -0.532], [0.124, -1.319, -1.137], [-2.117, -2.211, -1.338], [-2.571, -3.916, -0.115], [1.957, 2.197, 2.458], [0.76, 0.361, -2.281], [-1.332, -0.211, 1.109], [-1.273, 1.85, -1.182], [2.808, 0.638, 0.092], [1.161, -0.282, -1.496], [2.042, -0.774, -1.91], [0.334, 1.582, 0.685], [-0.31, -4.007, 0.892], [1.395, -2.339, 0.257], [0.413, -2.311, -0.199], [3.907, 0.727, 0.472], [1.294, 2.742, 1.786], [-0.548, -3.244, 0.164], [-0.109, 3.179, -1.161], [1.902, 3.436, 1.205], [-1.447, 3.149, -0.008], [-0.17, -0.101, 2.43]]}

Bonds of each atom but hydrogen, with their lengths:
C2: C17 1.310, C18 1.524, Si20 1.867
C5: H8 1.092, H15 1.090, Si20 1.866, H30 1.091
C6: H3 1.082, C10 1.392, C11 1.393
C7: C11 1.389, H12 1.081, C26 1.393
C9: H16 1.092, Si20 1.867, H27 1.090, H29 1.091
C10: C6 1.392, C18 1.510, C23 1.396
C11: H4 1.080, C6 1.393, C7 1.389
C17: C2 1.310, O24 1.166
C18: C2 1.524, C10 1.510, H14 1.091, H19 1.091
Si20: C2 1.867, C5 1.866, C9 1.867, C25 1.865
C23: C10 1.396, H22 1.083, C26 1.388
O24: C17 1.166
C25: H1 1.091, H13 1.090, Si20 1.865, H28 1.090
C26: C7 1.393, H21 1.081, C23 1.388

Double bonds: C2=C17, C17=O24
Aromatic bonds: C6:C10, C6:C11, C7:C11, C7:C26, C10:C23, C23:C26

SMILES: C[Si](C)(C)C(=C=O)Cc1ccccc1

Atoms in the order of the SMILES: C5, Si20, C25, C9, C2, C17, O24, C18, C10, C23, C26, C7, C11, C6